Dissociation curves of BrCBr and CNC(C)=O, Br···C (calculated, isolated molecules, molecules kept rigid in the shapes that they have in contact, zero with the same shapes far apart, from a machine-learned potential, ±0.1 kcal/mol)

distance (Å)  interaction energy (kcal/mol)
3.18          -3.5
3.38          -6.5
3.58          -7.2
3.78          -6.8
3.98          -6.0
4.28          -4.7
4.58          -3.6
5.08          -2.2
5.58          -1.4
6.58          -0.7
7.58          -0.4
9.58          -0.1